# Bond strengths of CCc1cccc(C(=O)NCF)c1, calculated (gas phase, 298.15 K, machine-learned potential, ±0.6 kcal/mol)

bond	radicals formed	bond dissociation enthalpy (kcal/mol)
C-C	methyl radical ([CH3]) + [CH2]c1cccc(C(=O)NCF)c1	77.3
C-C	ethyl radical ([CH2]C) + O=C(NCF)c1c[c]ccc1	102.1
C-C	CCc1c[c]ccc1 + O=[C]NCF	101.0
C-N	CCc1cccc([C]=O)c1 + [NH]CF	94.1
C-N	CCc1cccc(C([NH])=O)c1 + [CH2]F	98.5
C-F	[CH2]NC(=O)c1cccc(CC)c1 + fluorine atom ([F])	107.9
C-H	[CH2]Cc1cccc(C(=O)NCF)c1 + hydrogen atom ([H])	101.2
C-H	C[CH]c1cccc(C(=O)NCF)c1 + hydrogen atom ([H])	86.8
C-H	CCc1[c]ccc(C(=O)NCF)c1 + hydrogen atom ([H])	112.3
C-H	CCc1c[c]cc(C(=O)NCF)c1 + hydrogen atom ([H])	112.7
C-H	CCc1cc[c]c(C(=O)NCF)c1 + hydrogen atom ([H])	110.2
N-H	CCc1cccc(C(=O)[N]CF)c1 + hydrogen atom ([H])	107.2
C-H	CCc1cccc(C(=O)N[CH]F)c1 + hydrogen atom ([H])	97.7
C-H	CCc1[c]c(C(=O)NCF)ccc1 + hydrogen atom ([H])	109.8